Heats of reaction, calculated (isolated molecules, 298.15 K, machine-learned potential, ±1.9 kJ/mol)

reaction: ΔH (kJ/mol) | Gibbs energy of reaction (kJ/mol)
CC(=O)CBr + hydrogen cyanide, C#N -> CC(O)(C#N)CBr: -52.1 | -1.3
CC(=O)CBr + hydrogen, [H][H] -> CC(O)CBr: -75.4 | -35.0
CC(=O)CBr + methane, C -> ethane, CC + O=CCBr: 41.4 | 39.2
CC(=O)CBr + methanol, CO -> COC(C)(O)CBr: -48.0 | 10.4